**Computed conformers (isolated molecules, atoms numbered as in the SMILES, hydrogens last, ±0.4 kJ/mol)**

CS/C=C(\C1CC1)S(C)(=O)=O

conformer  shape                                                 energy above the lowest (kJ/mol)
1          C1-S2-C3-C4 -179°; C3-C4-C5-C6 63°; C3-C4-S8-C9 121°  0.00
2          C1-S2-C3-C4 -179°; C3-C4-C5-C6 28°; C3-C4-S8-C9 110°  8.36

C=C(C)[C@@H](Cl)CC#CC

conformer  shape                                 energy above the lowest (kJ/mol)
1          C1-C2-C4-Cl5 112°; C2-C4-C6-C7 60°    0.00
2          C1-C2-C4-Cl5 116°; C2-C4-C6-C7 171°   4.29
3          C1-C2-C4-Cl5 -113°; C2-C4-C6-C7 67°   4.68
4          C1-C2-C4-Cl5 -113°; C2-C4-C6-C7 172°  7.23
5          C1-C2-C4-Cl5 118°; C2-C4-C6-C7 -69°   8.78

C[C@@]1(/C=N/O)C[C@@H](NC(=O)c2conn2)S[C@@H]1Sc1ccncc1

conformer  shape                                                                                          energy above the lowest (kJ/mol)
1          C1-C2-C3-N4 118°; C3-N4-O5-H29 -180°; C6-C7-N8-C9 63°; C7-N8-C9-O10 -5°; N8-C9-C11-C12 179°    0.00
2          C1-C2-C3-N4 116°; C3-N4-O5-H29 -178°; C6-C7-N8-C9 -136°; C7-N8-C9-O10 5°; N8-C9-C11-C12 -178°  12.30
3          C1-C2-C3-N4 119°; C3-N4-O5-H29 -179°; C6-C7-N8-C9 -91°; C7-N8-C9-O10 3°; N8-C9-C11-C12 179°    13.97
4          C1-C2-C3-N4 -7°; C3-N4-O5-H29 -179°; C6-C7-N8-C9 -83°; C7-N8-C9-O10 3°; N8-C9-C11-C12 180°     16.37

C[C@@]1(/C=N/O)C[C@H](NC(=O)c2conn2)S[C@@H]1Sc1ccncc1

conformer  shape                                                                                                                          energy above the lowest (kJ/mol)
1          C1-C2-C3-N4 130°; C3-N4-O5-H29 -169°; C6-C7-N8-C9 178°; C7-N8-C9-O10 -6°; N8-C9-C11-C12 -176°; hydrogen bond N8-H···N4 1.90 Å  0.00
2          C1-C2-C3-N4 124°; C3-N4-O5-H29 -173°; C6-C7-N8-C9 167°; C7-N8-C9-O10 -10°; N8-C9-C11-C12 176°; hydrogen bond N8-H···N4 1.94 Å  2.70
3          C1-C2-C3-N4 124°; C3-N4-O5-H29 -173°; C6-C7-N8-C9 168°; C7-N8-C9-O10 -9°; N8-C9-C11-C12 176°; hydrogen bond N8-H···N4 1.93 Å   7.59
4          C1-C2-C3-N4 122°; C3-N4-O5-H29 -172°; C6-C7-N8-C9 168°; C7-N8-C9-O10 -9°; N8-C9-C11-C12 176°; hydrogen bond N8-H···N4 1.93 Å   7.59
5          C1-C2-C3-N4 120°; C3-N4-O5-H29 178°; C6-C7-N8-C9 149°; C7-N8-C9-O10 -6°; N8-C9-C11-C12 180°                                    13.40

C[C@@]1(/C=N/O)C[C@H](NC(=O)c2conn2)S[C@H]1Sc1ccncc1

conformer  shape                                                                                                                          energy above the lowest (kJ/mol)
1          C1-C2-C3-N4 117°; C3-N4-O5-H29 -172°; C6-C7-N8-C9 168°; C7-N8-C9-O10 -10°; N8-C9-C11-C12 176°; hydrogen bond N8-H···N4 1.95 Å  0.00
2          C1-C2-C3-N4 120°; C3-N4-O5-H29 -175°; C6-C7-N8-C9 162°; C7-N8-C9-O10 -8°; N8-C9-C11-C12 176°; hydrogen bond N8-H···N4 1.99 Å   2.70
3          C1-C2-C3-N4 -112°; C3-N4-O5-H29 177°; C6-C7-N8-C9 80°; C7-N8-C9-O10 -3°; N8-C9-C11-C12 179°                                    6.05
4          C1-C2-C3-N4 -112°; C3-N4-O5-H29 178°; C6-C7-N8-C9 80°; C7-N8-C9-O10 -3°; N8-C9-C11-C12 179°                                    6.28

CC(C)C/C=C/c1cccc(C(F)(F)F)c1

conformer  shape                                                                         energy above the lowest (kJ/mol)
1          C1-C2-C4-C5 -174°; C2-C4-C5-C6 -119°; C5-C6-C7-C8 170°; C10-C11-C12-F13 80°   0.00
2          C1-C2-C4-C5 -66°; C2-C4-C5-C6 117°; C5-C6-C7-C8 162°; C10-C11-C12-F13 25°     0.29
3          C1-C2-C4-C5 -172°; C2-C4-C5-C6 -119°; C5-C6-C7-C8 14°; C10-C11-C12-F13 -144°  0.30
4          C1-C2-C4-C5 -174°; C2-C4-C5-C6 -120°; C5-C6-C7-C8 -10°; C10-C11-C12-F13 85°   0.40
5          C1-C2-C4-C5 -63°; C2-C4-C5-C6 114°; C5-C6-C7-C8 -170°; C10-C11-C12-F13 160°   2.75